Heats of reaction (computed, isolated molecules, 298.15 K, machine-learned potential, ±4 kJ/mol)

{"reaction": "CS(=O)(=O)CC(CCCl)Cc1cccc([N+](=O)[O-])c1 + O (water) -> CS(=O)(=O)CC(CCCl)Cc1ccccc1 + O[N+](=O)[O-] (nitric acid)", "heat_of_reaction_kj_per_mol": 127, "delta_g_kj_per_mol": 120}
{"reaction": "C=CC(Cc1ccccc1)CS(C)(=O)=O + Cl (hydrogen chloride) -> CS(=O)(=O)CC(CCCl)Cc1ccccc1", "heat_of_reaction_kj_per_mol": -63, "delta_g_kj_per_mol": -17}
{"reaction": "CCc1ccccc1 (ethylbenzene) + CS(=O)(=O)CCCCCl -> CS(=O)(=O)CC(CCCl)Cc1ccccc1 + C (methane)", "heat_of_reaction_kj_per_mol": -15, "delta_g_kj_per_mol": 0}
{"reaction": "CS(=O)(=O)CC(Cc1ccccc1)CC(Cl)Cl + Cl (hydrogen chloride) -> CS(=O)(=O)CC(CCCl)Cc1ccccc1 + ClCl (chlorine)", "heat_of_reaction_kj_per_mol": 121, "delta_g_kj_per_mol": 118}
{"reaction": "CS(=O)(=O)CC(CCCl)Cc1cccc(Cl)c1 + Cl (hydrogen chloride) -> CS(=O)(=O)CC(CCCl)Cc1ccccc1 + ClCl (chlorine)", "heat_of_reaction_kj_per_mol": 120, "delta_g_kj_per_mol": 118}
{"reaction": "CC(CCCl)Cc1ccccc1 + CS(C)(=O)=O (dimethyl sulfone) -> CS(=O)(=O)CC(CCCl)Cc1ccccc1 + C (methane)", "heat_of_reaction_kj_per_mol": -13, "delta_g_kj_per_mol": 0}
{"reaction": "CS(=O)(=O)CC(CCCl)Cc1ccc([N+](=O)[O-])cc1 + O (water) -> CS(=O)(=O)CC(CCCl)Cc1ccccc1 + O[N+](=O)[O-] (nitric acid)", "heat_of_reaction_kj_per_mol": 125, "delta_g_kj_per_mol": 119}
{"reaction": "CS(=O)(=O)C(Cl)C(CCCl)Cc1ccccc1 + Cl (hydrogen chloride) -> CS(=O)(=O)CC(CCCl)Cc1ccccc1 + ClCl (chlorine)", "heat_of_reaction_kj_per_mol": 104, "delta_g_kj_per_mol": 105}
{"reaction": "CC(N)CCC#N + CS(C)(=O)=O (dimethyl sulfone) -> CS(=O)(=O)CC(N)CCC#N + C (methane)", "heat_of_reaction_kj_per_mol": -11, "delta_g_kj_per_mol": -1}
{"reaction": "CS(=O)(=O)CC(N)CC(Cl)C#N + Cl (hydrogen chloride) -> CS(=O)(=O)CC(N)CCC#N + ClCl (chlorine)", "heat_of_reaction_kj_per_mol": 100, "delta_g_kj_per_mol": 95}
{"reaction": "CC(N)CS(C)(=O)=O + CCC#N -> CS(=O)(=O)CC(N)CCC#N + C (methane)", "heat_of_reaction_kj_per_mol": -10, "delta_g_kj_per_mol": 0}
{"reaction": "CS(=O)(=O)C(Cl)C(N)CCC#N + Cl (hydrogen chloride) -> CS(=O)(=O)CC(N)CCC#N + ClCl (chlorine)", "heat_of_reaction_kj_per_mol": 105, "delta_g_kj_per_mol": 103}
{"reaction": "CS(=O)(=O)CC(N)CCC(N)=O -> CS(=O)(=O)CC(N)CCC#N + O (water)", "heat_of_reaction_kj_per_mol": 76, "delta_g_kj_per_mol": 29}
{"reaction": "O=[N+]([O-])C(CCS(=O)(=O)CCl)CC(F)(F)F + Cl (hydrogen chloride) -> CS(=O)(=O)CCC(CC(F)(F)F)[N+](=O)[O-] + ClCl (chlorine)", "heat_of_reaction_kj_per_mol": 92, "delta_g_kj_per_mol": 89}
{"reaction": "CCC(CCS(C)(=O)=O)[N+](=O)[O-] + FC(F)F (fluoroform) -> CS(=O)(=O)CCC(CC(F)(F)F)[N+](=O)[O-] + C (methane)", "heat_of_reaction_kj_per_mol": -23, "delta_g_kj_per_mol": -15}
{"reaction": "CCC(CC(F)(F)F)[N+](=O)[O-] + CS(C)(=O)=O (dimethyl sulfone) -> CS(=O)(=O)CCC(CC(F)(F)F)[N+](=O)[O-] + C (methane)", "heat_of_reaction_kj_per_mol": -7, "delta_g_kj_per_mol": 3}
{"reaction": "CS(=O)(=O)CC(Cl)C(CC(F)(F)F)[N+](=O)[O-] + Cl (hydrogen chloride) -> CS(=O)(=O)CCC(CC(F)(F)F)[N+](=O)[O-] + ClCl (chlorine)", "heat_of_reaction_kj_per_mol": 103, "delta_g_kj_per_mol": 99}
{"reaction": "CS(=O)(=O)CCC(N)CC(F)(F)F + 2 O (water) -> CS(=O)(=O)CCC(CC(F)(F)F)[N+](=O)[O-] + 3 [H][H] (hydrogen)", "heat_of_reaction_kj_per_mol": 443, "delta_g_kj_per_mol": 432}
{"reaction": "CC(CCS(C)(=O)=O)S(C)(=O)=O + CC(N)=O (acetamide) -> CS(=O)(=O)CCC(CC(N)=O)S(C)(=O)=O + C (methane)", "heat_of_reaction_kj_per_mol": -21, "delta_g_kj_per_mol": -2}
{"reaction": "CCC(CCS(C)(=O)=O)S(C)(=O)=O + NC=O (formamide) -> CS(=O)(=O)CCC(CC(N)=O)S(C)(=O)=O + C (methane)", "heat_of_reaction_kj_per_mol": -46, "delta_g_kj_per_mol": -32}
{"reaction": "CS(=O)(=O)CC(Cl)C(CC(N)=O)S(C)(=O)=O + Cl (hydrogen chloride) -> CS(=O)(=O)CCC(CC(N)=O)S(C)(=O)=O + ClCl (chlorine)", "heat_of_reaction_kj_per_mol": 95, "delta_g_kj_per_mol": 91}
{"reaction": "CS(=O)(=O)CCC(CC(=O)O)S(C)(=O)=O + N (ammonia) -> CS(=O)(=O)CCC(CC(N)=O)S(C)(=O)=O + O (water)", "heat_of_reaction_kj_per_mol": -21, "delta_g_kj_per_mol": -21}
{"reaction": "CS(=O)(=O)CCC(CC(N)=O)S(=O)(=O)CCl + Cl (hydrogen chloride) -> CS(=O)(=O)CCC(CC(N)=O)S(C)(=O)=O + ClCl (chlorine)", "heat_of_reaction_kj_per_mol": 91, "delta_g_kj_per_mol": 90}
{"reaction": "CC(CN)S(C)(=O)=O + CCS(C)(=O)=O -> CS(=O)(=O)CCC(CN)S(C)(=O)=O + C (methane)", "heat_of_reaction_kj_per_mol": -16, "delta_g_kj_per_mol": -2}
{"reaction": "CS(=O)(=O)CC(Cl)C(CN)S(C)(=O)=O + Cl (hydrogen chloride) -> CS(=O)(=O)CCC(CN)S(C)(=O)=O + ClCl (chlorine)", "heat_of_reaction_kj_per_mol": 108, "delta_g_kj_per_mol": 103}
{"reaction": "CS(=O)(=O)C(Cl)CC(CN)S(C)(=O)=O + Cl (hydrogen chloride) -> CS(=O)(=O)CCC(CN)S(C)(=O)=O + ClCl (chlorine)", "heat_of_reaction_kj_per_mol": 106, "delta_g_kj_per_mol": 104}
{"reaction": "CC(CCS(C)(=O)=O)S(C)(=O)=O + CN (methylamine) -> CS(=O)(=O)CCC(CN)S(C)(=O)=O + C (methane)", "heat_of_reaction_kj_per_mol": -22, "delta_g_kj_per_mol": -12}
{"reaction": "CC(F)(F)F + CS(=O)(=O)CCCC[N+](=O)[O-] -> CS(=O)(=O)CCC(C[N+](=O)[O-])C(F)(F)F + C (methane)", "heat_of_reaction_kj_per_mol": 12, "delta_g_kj_per_mol": 22}
{"reaction": "CS(=O)(=O)CCC(Cl)(C[N+](=O)[O-])C(F)(F)F + Cl (hydrogen chloride) -> CS(=O)(=O)CCC(C[N+](=O)[O-])C(F)(F)F + ClCl (chlorine)", "heat_of_reaction_kj_per_mol": 95, "delta_g_kj_per_mol": 92}
{"reaction": "CS(=O)(=O)CCC(CN)C(F)(F)F + 2 O (water) -> CS(=O)(=O)CCC(C[N+](=O)[O-])C(F)(F)F + 3 [H][H] (hydrogen)", "heat_of_reaction_kj_per_mol": 446, "delta_g_kj_per_mol": 433}
{"reaction": "CC(C[N+](=O)[O-])C(F)(F)F + CCS(C)(=O)=O -> CS(=O)(=O)CCC(C[N+](=O)[O-])C(F)(F)F + C (methane)", "heat_of_reaction_kj_per_mol": -2, "delta_g_kj_per_mol": 14}
{"reaction": "CS(=O)(=O)CC(Cl)C(C[N+](=O)[O-])C(F)(F)F + Cl (hydrogen chloride) -> CS(=O)(=O)CCC(C[N+](=O)[O-])C(F)(F)F + ClCl (chlorine)", "heat_of_reaction_kj_per_mol": 104, "delta_g_kj_per_mol": 100}